**Bond lengths and angles, calculated (isolated molecules, atoms numbered as in the SMILES, hydrogens last)**

O=C[C@@H]1[C@H](CCO)C(Cl)(Cl)[C@@H]1SC(=O)O

bond,length (Å)
O1=C2,1.209
C2-C3,1.509
C3-C4,1.565
C4-C5,1.510
C5-C6,1.515
C6-O7,1.425
C4-C8,1.541
C8-Cl9,1.760
C8-Cl10,1.782
C8-C11,1.535
C11-S12,1.796
S12-C13,1.766
C13=O14,1.200
C13-O15,1.343
C11-C3,1.549
C2-H16,1.101
C3-H17,1.089
C4-H18,1.090
C5-H19,1.089
C5-H20,1.092
C6-H21,1.092
C6-H22,1.092
O7-H23,0.958
C11-H24,1.087
O15-H25,0.966

angle,value (degrees)
O1-C2-C3,121.9
C2-C3-C4,115.0
C2-C3-C11,117.0
C4-C3-C11,87.0
C3-C4-C5,122.7
C3-C4-C8,87.7
C5-C4-C8,120.5
C4-C5-C6,111.7
C5-C6-O7,107.6
C4-C8-Cl9,117.5
C4-C8-Cl10,111.8
C4-C8-C11,88.3
Cl9-C8-Cl10,109.5
Cl9-C8-C11,117.2

O=C[C@H]1[C@H](CO)NCN1/C(=N/c1cncs1)O[C@H](O)CS

bond,length (Å)
O1=C2,1.204
C2-C3,1.513
C3-C4,1.545
C4-C5,1.509
C5-O6,1.411
C4-N7,1.468
N7-C8,1.448
C8-N9,1.472
N9-C10,1.345
C10=N11,1.284
N11-C12,1.386
C12:C13,1.371
C13:N14,1.373
N14:C15,1.301
C15:S16,1.722
C10-O17,1.365
O17-C18,1.439
C18-O19,1.383
C18-C20,1.514
C20-S21,1.811
N9-C3,1.449
S16:C12,1.730
C2-H22,1.104
C3-H23,1.094
C4-H24,1.094
C5-H25,1.088
C5-H26,1.098
O6-H27,0.961
N7-H28,1.016
C8-H29,1.086
C8-H30,1.090
C13-H31,1.078
C15-H32,1.078
C18-H33,1.088
O19-H34,0.968
C20-H35,1.088
C20-H36,1.087
S21-H37,1.338

angle,value (degrees)
O1-C2-C3,122.2
C2-C3-C4,110.4
C2-C3-N9,113.1
C4-C3-N9,101.0
C3-C4-C5,114.5
C3-C4-N7,105.0
C5-C4-N7,111.7
C4-C5-O6,111.5
C4-N7-C8,103.8
N7-C8-N9,103.8
C8-N9-C10,126.6
C8-N9-C3,111.6
C10-N9-C3,121.8
N9-C10-N11,120.2

O=C[C@H]1[C@H](CO)NCN1/C(=N/c1cncs1)O[C@@H](O)CS

bond,length (Å)
O1=C2,1.205
C2-C3,1.519
C3-C4,1.530
C4-C5,1.521
C5-O6,1.407
C4-N7,1.471
N7-C8,1.449
C8-N9,1.478
N9-C10,1.350
C10=N11,1.287
N11-C12,1.382
C12:C13,1.369
C13:N14,1.374
N14:C15,1.298
C15:S16,1.728
C10-O17,1.353
O17-C18,1.444
C18-O19,1.383
C18-C20,1.511
C20-S21,1.807
N9-C3,1.457
S16:C12,1.741
C2-H22,1.103
C3-H23,1.094
C4-H24,1.087
C5-H25,1.089
C5-H26,1.098
O6-H27,0.964
N7-H28,1.011
C8-H29,1.086
C8-H30,1.089
C13-H31,1.080
C15-H32,1.079
C18-H33,1.090
O19-H34,0.963
C20-H35,1.087
C20-H36,1.088
S21-H37,1.337

angle,value (degrees)
O1-C2-C3,123.8
C2-C3-C4,113.7
C2-C3-N9,109.2
C4-C3-N9,102.8
C3-C4-C5,111.9
C3-C4-N7,105.0
C5-C4-N7,108.7
C4-C5-O6,110.7
C4-N7-C8,105.9
N7-C8-N9,104.4
C8-N9-C10,123.2
C8-N9-C3,110.8
C10-N9-C3,121.1
N9-C10-N11,120.4

O=C[C@H]1[C@H](CO)NCN1/C(=N\c1cncs1)O[C@H](O)CS

bond,length (Å)
O1=C2,1.204
C2-C3,1.523
C3-C4,1.528
C4-C5,1.520
C5-O6,1.407
C4-N7,1.468
N7-C8,1.448
C8-N9,1.484
N9-C10,1.353
C10=N11,1.293
N11-C12,1.388
C12:C13,1.366
C13:N14,1.374
N14:C15,1.298
C15:S16,1.728
C10-O17,1.343
O17-C18,1.450
C18-O19,1.378
C18-C20,1.507
C20-S21,1.805
N9-C3,1.461
S16:C12,1.738
C2-H22,1.104
C3-H23,1.091
C4-H24,1.087
C5-H25,1.097
C5-H26,1.089
O6-H27,0.963
N7-H28,1.011
C8-H29,1.085
C8-H30,1.090
C13-H31,1.079
C15-H32,1.079
C18-H33,1.090
O19-H34,0.967
C20-H35,1.088
C20-H36,1.088
S21-H37,1.337

angle,value (degrees)
O1-C2-C3,123.4
C2-C3-C4,112.5
C2-C3-N9,110.0
C4-C3-N9,102.1
C3-C4-C5,112.1
C3-C4-N7,104.7
C5-C4-N7,109.1
C4-C5-O6,110.6
C4-N7-C8,106.2
N7-C8-N9,105.2
C8-N9-C10,122.2
C8-N9-C3,110.3
C10-N9-C3,126.5
N9-C10-N11,130.0

O=C[C@H]1[C@H](CO)NCN1/C(=N\c1cncs1)O[C@@H](O)CS

bond,length (Å)
O1=C2,1.209
C2-C3,1.511
C3-C4,1.545
C4-C5,1.517
C5-O6,1.417
C4-N7,1.457
N7-C8,1.450
C8-N9,1.485
N9-C10,1.366
C10=N11,1.285
N11-C12,1.383
C12:C13,1.367
C13:N14,1.375
N14:C15,1.298
C15:S16,1.728
C10-O17,1.339
O17-C18,1.445
C18-O19,1.375
C18-C20,1.520
C20-S21,1.811
N9-C3,1.454
S16:C12,1.738
C2-H22,1.103
C3-H23,1.088
C4-H24,1.090
C5-H25,1.091
C5-H26,1.094
O6-H27,0.958
N7-H28,1.011
C8-H29,1.084
C8-H30,1.089
C13-H31,1.079
C15-H32,1.079
C18-H33,1.087
O19-H34,0.967
C20-H35,1.088
C20-H36,1.085
S21-H37,1.339

angle,value (degrees)
O1-C2-C3,123.2
C2-C3-C4,109.1
C2-C3-N9,112.0
C4-C3-N9,101.9
C3-C4-C5,111.2
C3-C4-N7,104.7
C5-C4-N7,110.5
C4-C5-O6,106.9
C4-N7-C8,105.8
N7-C8-N9,105.8
C8-N9-C10,121.0
C8-N9-C3,110.0
C10-N9-C3,121.7
N9-C10-N11,129.2

O=C[C@H]1[C@H]2CCC[C@H]2C[C@@H]1Cl

bond,length (Å)
O1=C2,1.207
C2-C3,1.502
C3-C4,1.551
C4-C5,1.538
C5-C6,1.526
C6-C7,1.526
C7-C8,1.537
C8-C9,1.534
C9-C10,1.521
C10-Cl11,1.783
C10-C3,1.519
C8-C4,1.567
C2-H12,1.105
C3-H13,1.094
C4-H14,1.089
C5-H15,1.092
C5-H16,1.089
C6-H17,1.093
C6-H18,1.089
C7-H19,1.094
C7-H20,1.089
C8-H21,1.089
C9-H22,1.091
C9-H23,1.089
C10-H24,1.088

angle,value (degrees)
O1-C2-C3,124.1
C2-C3-C4,112.3
C2-C3-C10,115.1
C4-C3-C10,103.1
C3-C4-C5,115.4
C3-C4-C8,104.8
C5-C4-C8,105.2
C4-C5-C6,103.9
C5-C6-C7,102.1
C6-C7-C8,104.4
C7-C8-C9,114.7
C7-C8-C4,105.1
C9-C8-C4,106.0
C8-C9-C10,103.5